Enthalpies of isomers of C5H5ClF2O2 (calculated, gas phase, 298.15 K, from a machine-learned potential, ±0.2 kcal/mol)

isomer	relative enthalpy (kcal/mol)
O=C1OC[C@H](C(F)F)[C@@H]1Cl	0.4
O=C1OC[C@H](C(F)F)[C@H]1Cl	0.0